# Geometry (calculated, gas phase, Å, at the energy minimum)

## c1ccc([C@H]2N[C@H]2[C@@H]2CO2)cc1, C10H11NO

Rotational constants (GHz): 1.823, 0.634, 0.587

23
C10H11NO
H 2.404 0.459 2.925
C -0.408 1.452 -0.620
H -0.257 2.525 -0.579
H -2.575 1.798 -0.559
C 0.676 0.647 0.009
H -2.383 -0.192 1.126
H -1.832 -2.416 0.136
C 2.299 -1.139 -0.059
H 3.485 -1.409 1.711
H -1.280 1.659 -2.466
H 0.618 1.770 1.837
C 2.095 0.215 1.918
H 0.969 -0.628 -1.677
C -2.238 -0.258 0.052
C -1.831 1.011 -0.604
C 1.291 -0.401 -0.671
N -1.035 0.911 -1.829
C 1.089 0.952 1.306
H 2.772 -1.949 -0.596
O -3.249 -1.017 -0.619
H -1.384 -1.593 -1.455
C 2.702 -0.835 1.237
C -1.927 -1.561 -0.521

## c1ccc([C@H]2N[C@@H]2[C@@H]2CO2)cc1, C10H11NO

Rotational constants (GHz): 3.221, 0.447, 0.416

23
C10H11NO
C -0.392 0.700 0.692
H -0.925 1.406 3.970
H -1.284 -1.166 -0.006
H 1.557 -0.426 -0.937
C -0.613 1.550 2.945
H -1.052 -0.729 -2.207
O -0.541 -2.965 -1.833
H 0.093 3.552 3.271
C 0.346 2.935 1.229
C -0.546 -0.417 -0.270
C -0.788 0.529 2.018
H 0.386 -2.123 -3.553
H 0.451 2.053 -0.734
H 0.988 -3.791 -3.061
N -0.422 -0.108 -1.706
H -1.235 -0.408 2.324
C 0.171 1.915 0.301
C 0.681 -2.376 -1.390
C 0.543 -2.850 -2.766
C 0.603 -0.924 -1.064
H 1.240 -2.988 -0.691
H 0.780 3.875 0.916
C -0.042 2.756 2.553

## CC(=O)N[C@H](CCl)c1ccccc1, C10H12ClNO

Rotational constants (GHz): 0.896, 0.474, 0.358

25
C10H12ClNO
C -1.881 -2.666 0.438
O -0.028 3.073 -1.387
C 0.474 -1.347 1.090
C -0.838 -3.366 1.033
H -0.007 2.714 1.130
H -2.800 -3.174 0.186
C -0.568 -0.638 0.490
C 0.341 -2.704 1.359
C -1.744 -1.308 0.168
H 1.243 0.228 -0.996
H 1.346 2.131 -3.570
H -2.557 -0.762 -0.290
H 2.500 1.300 -2.510
H 1.153 -3.241 1.829
H -0.944 -4.420 1.247
C -0.420 0.830 0.183
H 0.731 1.317 1.957
C 1.820 2.145 -2.591
H -1.336 1.205 -0.275
N 0.671 1.021 -0.765
H 2.381 3.073 -2.505
C 0.740 2.139 -1.539
Cl -1.525 1.609 2.542
H 1.392 -0.838 1.357
C -0.143 1.677 1.420

## N[C@H](C=O)Cc1ccccc1, C9H11NO

Rotational constants (GHz): 1.966, 0.773, 0.686

22
C9H11NO
H -1.183 -0.668 -2.743
C -0.513 -1.273 -2.101
H -2.238 0.168 -0.638
H 2.616 2.750 1.380
H -0.422 1.649 -1.426
H 0.103 -3.256 -0.450
C 1.322 1.144 1.977
H -0.115 -0.419 2.305
C -1.543 -0.383 -0.002
C 1.778 2.125 1.105
H 1.805 1.002 2.934
C 0.068 1.499 -0.471
H 1.491 3.067 -0.803
H -2.089 -0.706 0.884
O 0.577 -1.605 -2.492
C 1.147 2.303 -0.121
H -1.988 -2.230 -0.964
C -0.398 0.509 0.395
C -1.085 -1.648 -0.747
N -0.207 -2.450 0.077
C 0.240 0.343 1.624
H 0.634 -1.921 0.277

## Fc1cncc(C(F)(F)F)c1, C6H3F4N

Rotational constants (GHz): 2.173, 0.734, 0.606

14
C6H3F4N
H 1.246 0.024 1.642
C 0.384 -0.257 -0.326
F -0.792 1.266 2.698
F 1.381 -2.331 -0.790
C -0.739 -0.027 -1.113
N -1.828 0.597 -0.661
F 1.740 -0.732 -2.183
C 1.555 -1.007 -0.890
F 2.686 -0.710 -0.245
C 0.397 0.174 0.993
H -0.761 -0.350 -2.144
C -0.737 0.819 1.441
H -2.706 1.521 0.973
C -1.825 1.014 0.605

## C=C(C)C/C(=N/CS)OC, C7H13NOS

Rotational constants (GHz): 1.669, 0.711, 0.617

23
C7H13NOS
H 1.321 -1.250 -2.182
C -1.264 0.632 -2.408
H 0.223 -1.805 -0.945
H -1.241 2.265 1.202
C -1.552 1.223 1.146
C 0.272 -1.253 -1.885
C 0.641 0.388 0.616
H -1.602 1.651 -2.279
C 1.729 -0.841 2.259
C -0.228 0.150 -1.718
N 1.717 -0.186 0.968
O -0.457 0.351 1.419
H -2.280 1.025 1.926
H 0.084 2.009 -0.695
H -0.307 -1.785 -2.637
H -1.790 0.019 -3.127
C 0.537 1.019 -0.746
S 0.919 -2.471 2.253
H -0.331 -2.002 2.183
H -1.990 1.015 0.173
H 1.564 1.130 -1.092
H 1.274 -0.232 3.038
H 2.760 -1.054 2.528